## Calculated geometry (isolated molecules, Å, at the energy minimum)

34
C13H13N5O2S
N 2.743 2.755 0.450
H -2.399 -0.862 -3.086
H 1.141 -2.497 -0.917
C 1.159 -0.571 0.037
C 3.578 -0.085 0.562
C -0.169 -0.111 -0.241
C -3.549 -0.361 -0.077
H 4.439 0.250 -1.360
H 2.429 -2.298 0.271
C 4.672 0.456 -0.314
N 2.227 3.915 0.384
C -2.457 -0.727 -0.849
N -4.557 -0.112 -0.935
O 3.795 -0.865 1.464
S 0.548 3.860 0.027
H -1.487 1.563 -0.491
H 0.780 -2.537 0.810
C 1.856 1.727 0.217
N -4.211 -0.291 -2.232
C 0.547 2.155 -0.038
O -3.788 -0.186 1.227
N -1.160 -1.060 -0.419
H -1.850 -0.016 1.965
C -2.753 -0.603 2.120
C 1.397 -2.055 0.049
C -0.479 1.241 -0.277
C -2.941 -0.654 -2.179
H -3.145 -0.427 3.115
H -5.488 0.171 -0.693
H 5.615 -0.006 -0.038
C 2.167 0.351 0.259
H 4.727 1.537 -0.199
H -2.534 -1.660 1.984
H -0.853 -1.999 -0.594
SMILES: COc1[nH]ncc1Nc1cc2snnc2c(C(C)=O)c1C

34
C12H20O2
H -0.756 1.747 0.821
C -0.061 -0.261 1.170
H 3.455 -2.027 -1.251
H 2.725 -1.552 2.600
H -1.946 0.712 1.603
H 1.669 -2.297 0.467
H 1.489 0.707 0.063
H 5.156 -1.148 0.987
H 3.113 0.010 1.852
H -0.287 1.440 -1.688
H 0.381 -0.021 2.139
C 4.185 -1.621 0.861
H -0.494 -1.264 1.259
H -2.243 -0.561 -0.481
C -2.868 1.421 -0.837
H 4.290 -2.694 1.014
C 2.994 -1.059 1.668
C 1.022 -0.287 0.095
H 1.180 -0.534 -2.041
C 3.392 -1.318 -0.428
C -1.168 0.734 0.840
H -0.004 -1.578 -1.275
C -5.042 2.095 -0.307
O -3.975 1.160 -0.116
O -2.783 2.353 -1.596
H -4.718 3.099 -0.046
C 2.102 -1.293 0.426
H -1.142 0.203 -2.582
H -5.839 1.766 0.349
H -5.369 2.088 -1.344
C 0.405 -0.562 -1.274
C -0.700 0.432 -1.612
H 3.616 -0.317 -0.802
C -1.777 0.427 -0.534
SMILES: COC(=O)[C@H]1CC[C@H](C2CCC2)CC1

21
C10H10O
C 0.156 -1.961 -0.205
C -1.841 -0.686 0.370
H -4.552 1.234 1.210
H -0.511 -2.647 -0.715
O 0.147 0.723 2.101
C 2.172 1.388 -0.611
C -0.492 -0.793 0.379
C -3.970 0.416 0.812
C 1.357 0.876 0.121
H -4.507 -0.397 0.341
H 2.660 2.465 -2.342
C 3.156 2.001 -1.492
H 3.726 2.763 -0.966
C 1.458 -2.265 -0.121
C -2.632 0.404 0.902
H 3.845 1.249 -1.870
H -2.397 -1.489 -0.105
H -2.118 1.218 1.392
H 1.836 -3.175 -0.564
H 2.168 -1.627 0.385
C 0.337 0.300 0.977
SMILES: C=C/C=C(/C=C)C(=O)C#CC

32
C16H14N2
C 0.165 -2.090 3.111
H -0.804 -2.557 2.989
H 0.529 -0.775 -2.501
H -1.809 2.576 -3.830
C -0.595 0.870 -3.317
C -1.455 1.953 -3.021
C -0.513 1.214 -5.803
C -0.543 0.353 -0.993
C -0.918 0.132 2.624
H -0.939 1.057 3.197
H -1.835 -0.411 2.861
C 1.281 -2.872 3.399
C -1.855 2.245 -1.732
H 1.176 -3.944 3.498
H 0.332 -1.003 0.420
H 1.632 0.956 3.051
H -1.185 2.060 -5.798
N -1.622 1.502 0.668
H -0.126 0.901 -6.761
C -0.130 0.056 -2.287
H 0.516 -0.274 -4.774
C -0.162 0.568 -4.686
H 3.612 -0.424 3.569
C 2.648 -0.894 3.439
C -1.389 1.431 -0.696
H 3.391 -2.879 3.790
N -0.280 -0.230 0.228
C 0.278 -0.707 2.986
C 1.533 -0.117 3.151
H -2.510 3.077 -1.521
C 2.524 -2.275 3.563
C -0.947 0.502 1.174
SMILES: C=Cc1ccc2nc(Cc3ccccc3)[nH]c2c1